## Conformers, calculated (gas phase, atoms numbered as in the SMILES, hydrogens last, from a machine-learned potential, ±0.1 kcal/mol)

### C1=C([C@H]2CO2)[C@H]1C1CC1

conformer	shape	ΔE (kcal/mol)
1	C1-C2-C3-C4 145°; C2-C6-C7-C8 178°	0.00
2	C1-C2-C3-C4 152°; C2-C6-C7-C8 -72°	0.22
3	C1-C2-C3-C4 -66°; C2-C6-C7-C8 176°	1.27

### C1=C([C@H]2CO2)[C@@H]1C1CC1

conformer	shape	ΔE (kcal/mol)
1	C1-C2-C3-C4 148°; C2-C6-C7-C8 -4°	0.00
2	C1-C2-C3-C4 154°; C2-C6-C7-C8 -173°	1.16
3	C1-C2-C3-C4 -64°; C2-C6-C7-C8 -6°	1.56
4	C1-C2-C3-C4 -69°; C2-C6-C7-C8 113°	1.89

### O=C(N[C@H]1CCCNC1)[C@H]1C[C@H](S(=O)(=O)NC2CCCC2)CCS1

conformer	shape	ΔE (kcal/mol)
1	O1-C2-N3-C4 -2°; C2-N3-C4-C5 87°; O1-C2-C10-C11 -47°; C11-C12-S13-O14 63°; C12-S13-N16-C17 110°; N3 on C4 axial; C2 on C10 axial; S13 on C12 equatorial	0.00
2	O1-C2-N3-C4 -3°; C2-N3-C4-C5 118°; O1-C2-C10-C11 28°; C11-C12-S13-O14 52°; C12-S13-N16-C17 -94°; N3 on C4 axial; C2 on C10 axial; S13 on C12 equatorial	0.60
3	O1-C2-N3-C4 -3°; C2-N3-C4-C5 159°; O1-C2-C10-C11 24°; C11-C12-S13-O14 -179°; C12-S13-N16-C17 -108°; N3 on C4 equatorial; C2 on C10 axial; S13 on C12 equatorial	1.20
4	O1-C2-N3-C4 -3°; C2-N3-C4-C5 86°; O1-C2-C10-C11 -46°; C11-C12-S13-O14 180°; C12-S13-N16-C17 -104°; N3 on C4 equatorial; C2 on C10 axial; S13 on C12 equatorial	2.83
5	O1-C2-N3-C4 -7°; C2-N3-C4-C5 76°; O1-C2-C10-C11 -47°; C11-C12-S13-O14 -176°; C12-S13-N16-C17 109°; N3 on C4 axial; C2 on C10 axial; S13 on C12 equatorial	4.72

### O=C(N[C@H]1CCCNC1)[C@@H]1C[C@@H](S(=O)(=O)NC2CCCC2)CCS1

conformer	shape	ΔE (kcal/mol)
1	O1-C2-N3-C4 0°; C2-N3-C4-C5 156°; O1-C2-C10-C11 -8°; C11-C12-S13-O14 71°; C12-S13-N16-C17 -108°; N3 on C4 equatorial; C2 on C10 equatorial; S13 on C12 axial	0.00
2	O1-C2-N3-C4 7°; C2-N3-C4-C5 84°; O1-C2-C10-C11 0°; C11-C12-S13-O14 79°; C12-S13-N16-C17 96°; N3 on C4 equatorial; C2 on C10 equatorial; S13 on C12 axial	0.31
3	O1-C2-N3-C4 1°; C2-N3-C4-C5 -63°; O1-C2-C10-C11 -12°; C11-C12-S13-O14 -176°; C12-S13-N16-C17 -99°; N3 on C4 equatorial; C2 on C10 equatorial; S13 on C12 axial	1.02
4	O1-C2-N3-C4 2°; C2-N3-C4-C5 78°; O1-C2-C10-C11 -79°; C11-C12-S13-O14 55°; C12-S13-N16-C17 -98°; N3 on C4 axial; C2 on C10 equatorial; S13 on C12 axial	1.49
5	O1-C2-N3-C4 -3°; C2-N3-C4-C5 156°; O1-C2-C10-C11 -91°; C11-C12-S13-O14 -53°; C12-S13-N16-C17 94°; N3 on C4 equatorial; C2 on C10 equatorial; S13 on C12 axial	2.30

### CC(C)(C)c1conn1

conformer	shape	ΔE (kcal/mol)
1	C1-C2-C5-C6 0°	0.00
2	C1-C2-C5-C6 -179°	1.79

### C=C[C@H](C#CC)OC(C)=N

conformer	shape	ΔE (kcal/mol)
1	C1-C2-C3-C4 -3°; C2-C3-O7-C8 -83°; C3-O7-C8-C9 -179°	0.00
2	C1-C2-C3-C4 -5°; C2-C3-O7-C8 -155°; C3-O7-C8-C9 -177°	0.22
3	C1-C2-C3-C4 125°; C2-C3-O7-C8 -158°; C3-O7-C8-C9 -178°	0.72
4	C1-C2-C3-C4 -5°; C2-C3-O7-C8 -164°; C3-O7-C8-C9 177°	1.81
5	C1-C2-C3-C4 -12°; C2-C3-O7-C8 67°; C3-O7-C8-C9 -180°	2.68